# Calculated enthalpies of isomers (isolated molecules, 298.15 K)

## C9H10OS (±2 kJ/mol)

isomer: enthalpy above the lowest of these (kJ/mol)
CO/C=C/c1cccc(S)c1: 0.0
COCC=C=Cc1cccs1: 136.7
C=C/C=C(\SC)C(=O)C#CC: 178.0

## C4H2F2N2O2S (±2 kJ/mol)

O=C(OC(F)F)c1nncs1: 0.0
O=CC(F)(F)Oc1ncsn1: 7.7
O=[N+]([O-])c1ncsc1C(F)F: 248.1

## C14H15NO2S (±3 kJ/mol)

CNS(=O)(=O)c1cccc(Cc2ccccc2)c1: 0.0
CN(c1ccccc1)c1ccccc1S(C)(=O)=O: 39.0

## C8H14N4OS2 (±3 kJ/mol)

CS[C@]1(CN)CCc2nnsc2O[C@H]1N: 0.0
O[C@H](CS[C@H]1CCSC1)Cn1ncnn1: 6.7
CN(c1nncs1)[C@H]1C[C@@H](CCO)NS1: 27.5
NN[C@H]1CCS[C@H](OCc2cnns2)C1: 106.5

## C13H16N2 (±1 kJ/mol)

CN(/C=C/Cc1ccccc1)CCC#N: 0.0
CN(/C=C\Cc1ccccc1)CCC#N: 15.7

## C8H17ClOSi (±0.9 kJ/mol)

C[Si](C)(C)CC[C@H](Cl)[C@H]1CO1: 0.0
C[Si](C)(C)CC[C@H](Cl)[C@@H]1CO1: 4.7

## C6H6F2 (±0.8 kJ/mol)

C#CC/C=C/C(F)F: 0.0
C#CC/C=C\C(F)F: 12.7

## C6H11N3O2 (±2 kJ/mol)

COC[C@](N)(C#N)NC(C)=O: 0.0
CN(C)[C@H](N)C(=O)OCC#N: 42.8